## Computed enthalpies of isomers (isolated molecules, 298.15 K)

### C6H6F4O (±0.5 kcal/mol)

isomer: ΔH relative to the lowest isomer listed (kcal/mol)
- CC#C[C@@H](F)COC(F)(F)F: 25.7
- C#CC[C@@H](F)COC(F)(F)F: 25.7
- CC#CC[C@@H](F)OC(F)(F)F: 17.4
- O=C(/C=C/CC(F)(F)F)CF: 0.0

### C4H6N2O (±0.3 kcal/mol)

- CO[C@@H]1N[C@H]1C#N: 41.1
- COc1cc[nH]n1: 18.7
- N#CC/C=N/CO: 18.3
- [C-]#[N+]CNC(C)=O: 14.9
- Cc1nc(N)co1: 0.0

### C7H16N2 (±0.19 kcal/mol)

- NC[C@H]1CC[C@@H](N)CC1: 0.9
- NC[C@H]1CC[C@H](N)CC1: 0.0

### C7H6F4O (±0.2 kcal/mol)

- C=C/C=C(\C(=O)C(F)F)C(F)F: 2.8
- C=C/C=C(/C(=O)C(F)F)C(F)F: 0.0